Bonds broken and formed (computed, isolated molecules, 298.15 K, bond dissociation enthalpies in kJ/mol, machine-learned potential, ±2 kJ/mol)

C=CN1CCOCC1 + CCl -> C=CN1CCOC(C)C1 + Cl; broken C-H in C=CN1CCOCC1 406.1, C-Cl in CCl 349.7; formed C-C in C=CN1CCOC(C)C1 376.0, H-Cl in Cl 431.1; ΔH 755.8 - 807.1 = -51.3 kJ/mol

NC(=O)CNCS + [H][H] -> O=CCNCS + N; broken C-N in NC(=O)CNCS 421.1, H-H in [H][H] 435.4; formed C-H in O=CCNCS 374.8, N-H in N 448.6; ΔH 856.5 - 823.4 = 33.1 kJ/mol

O=C(O)C(CO)NBr + Cl -> O=C(O)C(Cl)CO + NBr; broken C-N in O=C(O)C(CO)NBr 299.1, Cl-H in Cl 431.1; formed C-Cl in O=C(O)C(Cl)CO 318.9, N-H in NBr 391.1; ΔH 730.2 - 710.0 = 20.2 kJ/mol